# Acidities, computed (isolated molecules, 298.15 K, from a machine-learned potential, ±2 kJ/mol)

## CC(C)CNS(=O)(=O)c1ccccc1

ion formed                   atom  deprotonation enthalpy (kJ/mol)
CC(C)C[N-]S(=O)(=O)c1ccccc1  N     1432

## COC(=O)COC(=O)CC(C)C

ion formed                atom  deprotonation enthalpy (kJ/mol)
COC(=O)COC(=O)[CH-]C(C)C  C     1529
COC(=O)[CH-]OC(=O)CC(C)C  C     1532

## CN(C=O)CC#N

ion formed       atom  deprotonation enthalpy (kJ/mol)
CN(C=O)[CH-]C#N  C     1492

## Cc1sccc1C=NO

ion formed       atom  deprotonation enthalpy (kJ/mol)
Cc1sccc1C=N[O-]  O     1484

## C#CC(C)OO

ion formed    atom  deprotonation enthalpy (kJ/mol)
[C-]#CC(C)OO  C     1530
C#CC(C)O[O-]  O     1531

## CC(=O)C(C)(O)C#N

ion formed             atom  deprotonation enthalpy (kJ/mol)
[CH2-]C(=O)C(C)(O)C#N  C     1438
CC(=O)C(C)([O-])C#N    O     1455

## C#CCCOc1ncc([Si](C)(C)C)cn1

ion formed                      atom  deprotonation enthalpy (kJ/mol)
[C-]#CCCOc1ncc([Si](C)(C)C)cn1  C     1577

## O=C(c1cccnn1)c1nnc[nH]1

ion formed               atom  deprotonation enthalpy (kJ/mol)
O=C(c1cccnn1)c1nnc[n-]1  N     1371

## C=CCOC(=O)C(O)C(=O)OC

ion formed                atom  deprotonation enthalpy (kJ/mol)
C=CCOC(=O)[C-](O)C(=O)OC  C     1453
C=CCOC(=O)C([O-])C(=O)OC  O     1510

## CC(C)(C)c1nc(N)co1

ion formed              atom  deprotonation enthalpy (kJ/mol)
CC(C)(C)c1nc([NH-])co1  N     1552